**Enthalpies of isomers, calculated (isolated molecules, 298.15 K)**

C12H17Br (±2 kJ/mol):

| isomer | enthalpy above the lowest of these (kJ/mol) |
| --- | --- |
| CC[C@H](Br)CCc1ccc(C)cc1 | 0 |
| CC[C@H](Br)CCCc1ccccc1 | 13 |

C14H19N3S (±1.2 kJ/mol):

| isomer | enthalpy above the lowest of these (kJ/mol) |
| --- | --- |
| CN(N)[C@H]1C[C@H](N)[C@@H]1C#C[C@H]1Cc2ccsc2C1 | 0 |
| CN(N)[C@H]1C[C@H](N)[C@H]1C#C[C@@H]1Cc2ccsc2C1 | 6 |
| CN(N)[C@H]1C[C@H](N)[C@H]1C#C[C@H]1Cc2ccsc2C1 | 3 |
| CN(N)[C@H]1C[C@H](N)[C@@H]1C#C[C@@H]1Cc2ccsc2C1 | 0 |

C11H20N4O4 (±1.2 kJ/mol):

| isomer | enthalpy above the lowest of these (kJ/mol) |
| --- | --- |
| NC(=O)[C@H]1CC[C@@](OCC2CCNCC2)([N+](=O)[O-])N1 | 0 |
| NC(=O)[C@H]1CC[C@](OCC2CCNCC2)([N+](=O)[O-])N1 | 3 |